Bond lengths and angles (calculated, gas phase, atoms numbered as in the SMILES, hydrogens last)

CCO[C@@]1(B(O)O)[C@@H](F)[C@@H]1C(=O)OCNN

bond: length (Å)
C1-C2: 1.508
C2-O3: 1.428
O3-C4: 1.400
C4-B5: 1.585
B5-O6: 1.352
B5-O7: 1.357
C4-C8: 1.501
C8-F9: 1.354
C8-C10: 1.486
C10-C11: 1.479
C11=O12: 1.206
C11-O13: 1.350
O13-C14: 1.481
C14-N15: 1.404
N15-N16: 1.421
C10-C4: 1.554

angle: value (degrees)
C1-C2-O3: 107.8
C2-O3-C4: 112.8
O3-C4-B5: 114.0
O3-C4-C8: 113.8
O3-C4-C10: 112.7
B5-C4-C8: 119.7
B5-C4-C10: 126.8
C8-C4-C10: 58.2
C4-B5-O6: 125.1
C4-B5-O7: 117.4
O6-B5-O7: 117.5
C4-C8-F9: 118.7
C4-C8-C10: 62.7
F9-C8-C10: 117.1

CCO[C@@]1(B(O)O)[C@H](C(=O)OCNN)[C@@H]1F

bond: length (Å)
C1-C2: 1.508
C2-O3: 1.428
O3-C4: 1.404
C4-B5: 1.580
B5-O6: 1.359
B5-O7: 1.353
C4-C8: 1.538
C8-C9: 1.492
C9=O10: 1.208
C9-O11: 1.333
O11-C12: 1.474
C12-N13: 1.408
N13-N14: 1.424
C8-C15: 1.486
C15-F16: 1.365
C15-C4: 1.494

angle: value (degrees)
C1-C2-O3: 107.9
C2-O3-C4: 112.0
O3-C4-B5: 115.4
O3-C4-C8: 113.4
O3-C4-C15: 116.5
B5-C4-C8: 116.2
B5-C4-C15: 123.7
C8-C4-C15: 58.6
C4-B5-O6: 117.9
C4-B5-O7: 124.8
O6-B5-O7: 117.1
C4-C8-C9: 116.7
C4-C8-C15: 59.2
C9-C8-C15: 123.0